Computed conformers (isolated molecules, atoms numbered as in the SMILES, hydrogens last, machine-learned potential, ±0.4 kJ/mol)

**Cc1nsc(OC(=O)[C@]2(N)C[C@@H]3CCC[C@](C)(NN)[C@@]32O)n1**

conformer	shape	energy above the lowest (kJ/mol)
1	S4-C5-O6-C7 -4°; C5-O6-C7-O8 16°; O6-C7-C9-N10 -12°; C7-C9-N10-H26 29°; C15-C16-N18-N19 57°; hydrogen bond O21-H···N10 1.83 Å	0.0
2	S4-C5-O6-C7 0°; C5-O6-C7-O8 8°; O6-C7-C9-N10 -37°; C7-C9-N10-H26 -81°; C15-C16-N18-N19 -173°; hydrogen bond N19-H···O21 2.22 Å; hydrogen bond O21-H···N10 2.05 Å	6.6
3	S4-C5-O6-C7 -3°; C5-O6-C7-O8 11°; O6-C7-C9-N10 -61°; C7-C9-N10-H26 50°; C15-C16-N18-N19 62°; hydrogen bond O21-H···N10 2.11 Å	12.7
4	S4-C5-O6-C7 -5°; C5-O6-C7-O8 16°; O6-C7-C9-N10 -18°; C7-C9-N10-H26 166°; C15-C16-N18-N19 59°	15.8
5	S4-C5-O6-C7 104°; C5-O6-C7-O8 -10°; O6-C7-C9-N10 137°; C7-C9-N10-H26 47°; C15-C16-N18-N19 -32°; hydrogen bond N19-H···O8 2.14 Å	31.5

**C=C[C@H](c1ccccc1)[C@@H]1CO1**

conformer	shape	energy above the lowest (kJ/mol)
1	C1-C2-C3-C4 115°; C2-C3-C4-C5 -53°; C2-C3-C10-C11 146°	0.0
2	C1-C2-C3-C4 -118°; C2-C3-C4-C5 -54°; C2-C3-C10-C11 143°	1.8
3	C1-C2-C3-C4 129°; C2-C3-C4-C5 -43°; C2-C3-C10-C11 -90°	2.4
4	C1-C2-C3-C4 -4°; C2-C3-C4-C5 -67°; C2-C3-C10-C11 -87°	4.6
5	C1-C2-C3-C4 -138°; C2-C3-C4-C5 110°; C2-C3-C10-C11 15°	5.6

**CC(=O)O[C@](O)(C#N)CC(C)(C)C**

conformer	shape	energy above the lowest (kJ/mol)
1	C1-C2-O4-C5 176°; C2-O4-C5-O6 56°; O4-C5-O6-H17 -62°; O4-C5-C9-C10 -172°; C5-C9-C10-C11 -50°; hydrogen bond O6-H···O3 1.98 Å	0.0
2	C1-C2-O4-C5 178°; C2-O4-C5-O6 57°; O4-C5-O6-H17 -66°; O4-C5-C9-C10 48°; C5-C9-C10-C11 -77°; hydrogen bond O6-H···O3 2.03 Å	2.1
3	C1-C2-O4-C5 -179°; C2-O4-C5-O6 -55°; O4-C5-O6-H17 66°; O4-C5-C9-C10 50°; C5-C9-C10-C11 175°; hydrogen bond O6-H···O3 2.02 Å	11.2
4	C1-C2-O4-C5 -179°; C2-O4-C5-O6 -53°; O4-C5-O6-H17 65°; O4-C5-C9-C10 -173°; C5-C9-C10-C11 72°; hydrogen bond O6-H···O3 1.99 Å	11.2
5	C1-C2-O4-C5 -178°; C2-O4-C5-O6 173°; O4-C5-O6-H17 -60°; O4-C5-C9-C10 -166°; C5-C9-C10-C11 -48°	19.3

**CCCC(=N)OCC(F)F**

conformer	shape	energy above the lowest (kJ/mol)
1	C1-C2-C3-C4 59°; C2-C3-C4-N5 -120°; C3-C4-O6-C7 -180°; C4-O6-C7-C8 78°; O6-C7-C8-F9 58°	0.0
2	C1-C2-C3-C4 60°; C2-C3-C4-N5 -120°; C3-C4-O6-C7 -177°; C4-O6-C7-C8 -80°; O6-C7-C8-F9 -59°	1.1
3	C1-C2-C3-C4 179°; C2-C3-C4-N5 109°; C3-C4-O6-C7 -179°; C4-O6-C7-C8 -79°; O6-C7-C8-F9 -176°	1.7
4	C1-C2-C3-C4 -179°; C2-C3-C4-N5 -111°; C3-C4-O6-C7 -176°; C4-O6-C7-C8 -80°; O6-C7-C8-F9 -62°	2.2
5	C1-C2-C3-C4 -180°; C2-C3-C4-N5 -108°; C3-C4-O6-C7 -177°; C4-O6-C7-C8 178°; O6-C7-C8-F9 175°	3.7